A relaxed molecule: computed positions (Å); atoms in the order of the SMILES, hydrogens last

## CC(C)CC(=N)N

atom,x (Å),y (Å),z (Å)
C1,1.183,0.288,1.968
C2,0.607,0.474,0.571
C3,1.526,-0.141,-0.478
C4,-0.797,-0.129,0.497
C5,-1.455,0.116,-0.837
N6,-1.768,1.310,-1.162
N7,-1.695,-1.018,-1.590
H8,1.294,-0.774,2.199
H9,0.536,0.731,2.724
H10,2.166,0.751,2.049
H11,0.505,1.540,0.362
H12,1.148,0.026,-1.486
H13,1.619,-1.218,-0.319
H14,2.525,0.289,-0.419
H15,-0.744,-1.203,0.704
H16,-1.424,0.321,1.266
H17,-2.189,1.342,-2.090
H18,-1.132,-1.826,-1.395
H19,-1.907,-0.881,-2.562

Angles: C1–C2–C3 111°, C1–C2–C4 110°, C3–C2–C4 111°, C2–C4–C5 112°, C4–C5–N6 119°, C4–C5–N7 115°, N6–C5–N7 126°